# Calculated reaction enthalpies from bond strengths (isolated molecules, 298.15 K, bond dissociation enthalpies in kJ/mol, from a machine-learned potential, ±3 kJ/mol)

N#Cc1ccc(CCC(Cl)CCO)cc1 + hydrogen chloride, Cl → N#Cc1ccc(CC(Cl)C(Cl)CCO)cc1 + hydrogen, [H][H]: ΔH 66.0 kJ/mol
  broken: C-H in N#Cc1ccc(CCC(Cl)CCO)cc1 412.5, Cl-H in hydrogen chloride, Cl 431.1
  formed: C-Cl in N#Cc1ccc(CC(Cl)C(Cl)CCO)cc1 342.2, H-H in hydrogen, [H][H] 435.4